Bond dissociation enthalpy by substituent (calculated, gas phase, 298.15 K, from a machine-learned potential, ±2 kJ/mol)

substituent: molecule, product, bond dissociation enthalpy (kJ/mol)
- tert-butyl: CSCNC(=O)c1cccc(C(C)(C)C)c1, CSCNC(=O)c1c[c]cc(C(C)(C)C)c1 + [H], 471
- methyl: CSCNC(=O)c1cccc(C)c1, CSCNC(=O)c1c[c]cc(C)c1 + [H], 471
- isopropyl: CSCNC(=O)c1cccc(C(C)C)c1, CSCNC(=O)c1c[c]cc(C(C)C)c1 + [H], 471
- cyclopropyl: CSCNC(=O)c1cccc(C2CC2)c1, CSCNC(=O)c1c[c]cc(C2CC2)c1 + [H], 472
- acetyl: CSCNC(=O)c1cccc(C(C)=O)c1, CSCNC(=O)c1c[c]cc(C(C)=O)c1 + [H], 473
- ethynyl: C#Cc1cccc(C(=O)NCSC)c1, C#Cc1c[c]cc(C(=O)NCSC)c1 + [H], 473
- acetoxy: CSCNC(=O)c1cccc(OC(C)=O)c1, CSCNC(=O)c1c[c]cc(OC(C)=O)c1 + [H], 473
- methoxycarbonyl: COC(=O)c1cccc(C(=O)NCSC)c1, COC(=O)c1c[c]cc(C(=O)NCSC)c1 + [H], 473

- isopropyl: CC(=O)CNC(=O)NCC(C)C, CC(=O)CN[C]=O + CC(C)C[NH], 395
- mercapto: CC(=O)CNC(=O)NCS, CC(=O)CN[C]=O + [NH]CS, 396
- cyclopropyl: CC(=O)CNC(=O)NCC1CC1, CC(=O)CN[C]=O + [NH]CC1CC1, 396
- chloro: CC(=O)CNC(=O)NCCl, CC(=O)CN[C]=O + [NH]CCl, 398
- cyano: CC(=O)CNC(=O)NCC#N, CC(=O)CN[C]=O + N#CC[NH], 399
- methylthio: CSCNC(=O)NCC(C)=O, CSC[NH] + CC(=O)CN[C]=O, 399
- trifluoromethyl: CC(=O)CNC(=O)NCC(F)(F)F, CC(=O)CN[C]=O + [NH]CC(F)(F)F, 401
- methylsulfonyl: CC(=O)CNC(=O)NCS(C)(=O)=O, CC(=O)CN[C]=O + CS(=O)(=O)C[NH], 407

- methylsulfonyl: CS(=O)(=O)CC(O)CO[N+](=O)[O-], CS(=O)(=O)C[CH]O + [CH2]O[N+](=O)[O-], 348
- aminomethyl: NCCC(O)CO[N+](=O)[O-], NCC[CH]O + [CH2]O[N+](=O)[O-], 355
- chloro: O=[N+]([O-])OCC(O)CCl, [CH2]O[N+](=O)[O-] + O[CH]CCl, 355
- amino: NCC(O)CO[N+](=O)[O-], NC[CH]O + [CH2]O[N+](=O)[O-], 357
- methoxy: COCC(O)CO[N+](=O)[O-], COC[CH]O + [CH2]O[N+](=O)[O-], 361
- phenyl: O=[N+]([O-])OCC(O)Cc1ccccc1, [CH2]O[N+](=O)[O-] + O[CH]Cc1ccccc1, 364
- H: CC(O)CO[N+](=O)[O-], C[CH]O + [CH2]O[N+](=O)[O-], 366